# Calculated heats of reaction (isolated molecules, 298.15 K, machine-learned potential, ±0.04 eV)

reaction: type | heat of reaction (eV) | Gibbs energy of reaction (eV)
- OC([SiH3])Cc1ccc(F)cc1 + chlorine, ClCl → OC([SiH3])Cc1ccc(F)cc1Cl + hydrogen chloride, Cl: chlorination of the aromatic ring | -1.213 | -1.185
- COC(=O)c1ccc2nc(N(C)C)[nH]c2c1 + nitric acid, O[N+](=O)[O-] → COC(=O)c1ccc2nc(N(C)C)[nH]c2c1[N+](=O)[O-] + water, O: nitration of the aromatic ring with nitric acid | -1.150 | -1.072
- CS(=O)C1C=C1c1ccco1 + nitric acid, O[N+](=O)[O-] → CS(=O)C1C=C1c1cc([N+](=O)[O-])co1 + water, O: nitration of the aromatic ring with nitric acid | -1.101 | -1.035
- CP(C)C=C[N+](=O)[O-] + hydrogen chloride, Cl → CP(C)C(Cl)C[N+](=O)[O-]: addition of hydrogen chloride to the C=C bond | -0.624 | -0.147
- 1-(4-chlorophenyl)naphthalene, Clc1ccc(-c2cccc3ccccc23)cc1 + chlorine, ClCl → Clc1ccc(-c2cc(Cl)cc3ccccc23)cc1 + hydrogen chloride, Cl: chlorination of the aromatic ring | -1.276 | -1.252
- O=C(NC(F)Br)c1ccccc1 + nitric acid, O[N+](=O)[O-] → O=C(NC(F)Br)c1ccccc1[N+](=O)[O-] + water, O: nitration of the aromatic ring with nitric acid | -1.040 | -0.964